## Conformers (computed, isolated molecules, atoms numbered as in the SMILES, hydrogens last, machine-learned potential, ±0.4 kJ/mol)

### N#C[C@@H]1CC[C@H](OC#C[C@H]2CC[C@@H]3CCCS[C@H]3CC2)CC1

conformer: shape; ΔE (kJ/mol)
1: C5-C6-O7-C8 177°; 0.0
2: C5-C6-O7-C8 -61°; 1.6
3: C5-C6-O7-C8 68°; 2.5
4: C5-C6-O7-C8 171°; 2.5
5: C5-C6-O7-C8 -64°; 2.9

### N#C[C@@H]1CC[C@H](OC#C[C@H]2CC[C@@H]3CCCS[C@@H]3CC2)CC1

conformer: shape | ΔE (kJ/mol)
1: C5-C6-O7-C8 -65°; C2 on C3 equatorial; O7 on C6 axial; C12 on C13 axial; C19 on C18 equatorial | 0.0
2: C5-C6-O7-C8 171° | 11.3
3: C5-C6-O7-C8 69° | 12.4
4: C5-C6-O7-C8 61° | 14.1
5: C5-C6-O7-C8 60° | 14.1

### C=CC[C@](O)(CC(N)=O)OC

1: C1-C2-C3-C4 -120°; C2-C3-C4-O5 -173°; C3-C4-O5-H17 -162°; C3-C4-C6-C7 180°; C4-C6-C7-N8 129°; hydrogen bond O5-H···O9 1.87 Å | 0.0
2: C1-C2-C3-C4 105°; C2-C3-C4-O5 -58°; C3-C4-O5-H17 42°; C3-C4-C6-C7 -57°; C4-C6-C7-N8 -41°; hydrogen bond N8-H···O10 2.03 Å | 9.6
3: C1-C2-C3-C4 -31°; C2-C3-C4-O5 68°; C3-C4-O5-H17 -164°; C3-C4-C6-C7 -179°; C4-C6-C7-N8 129°; hydrogen bond O5-H···O9 1.86 Å | 11.9
4: C1-C2-C3-C4 105°; C2-C3-C4-O5 -62°; C3-C4-O5-H17 57°; C3-C4-C6-C7 -168°; C4-C6-C7-N8 -61°; hydrogen bond N8-H···O5 2.11 Å | 15.4
5: C1-C2-C3-C4 -110°; C2-C3-C4-O5 72°; C3-C4-O5-H17 -174°; C3-C4-C6-C7 -51°; C4-C6-C7-N8 -64°; hydrogen bond N8-H···O10 2.13 Å | 16.2

### CC(=O)[C@H](NC#Cc1cncc(C)n1)c1cnc(F)nc1

1: C1-C2-C4-N5 173°; C2-C4-N5-C6 163°; C2-C4-C15-C16 66° | 0.0
2: C1-C2-C4-N5 -158°; C2-C4-N5-C6 -173°; C2-C4-C15-C16 38° | 0.1
3: C1-C2-C4-N5 171°; C2-C4-N5-C6 166°; C2-C4-C15-C16 -107° | 1.7
4: C1-C2-C4-N5 172°; C2-C4-N5-C6 164°; C2-C4-C15-C16 -109° | 3.4
5: C1-C2-C4-N5 -161°; C2-C4-N5-C6 -165°; C2-C4-C15-C16 -129° | 4.5